**Dissociation curves (calculated, isolated molecules, molecules kept rigid in the shapes that they have in contact, zero with the same shapes far apart, from a machine-learned potential, ±0.004 eV)**

CC(=N)P(C)C and 2-pyridone, O=c1cccc[nH]1, N···H:

distance (Å): energy (eV)
1.54: -0.241
1.74: -0.473
1.94: -0.525
2.14: -0.496
2.34: -0.436
2.64: -0.337
2.94: -0.250
3.44: -0.149
3.94: -0.089
4.94: -0.034
5.94: -0.014
7.94: -0.003

benzene, c1ccccc1 and dimethyl sulfoxide, CS(C)=O, C···S:

3.22: -0.094
3.42: -0.169
3.62: -0.186
3.82: -0.176
4.02: -0.155
4.32: -0.120
4.62: -0.090
5.12: -0.054
5.62: -0.033
6.62: -0.013
7.62: -0.006
9.62: -0.002

NCNC(N)=S and ethanol, CCO, S···H:

1.94: -0.272
2.14: -0.453
2.34: -0.496
2.54: -0.470
2.74: -0.415
3.04: -0.321
3.34: -0.239
3.84: -0.141
4.34: -0.085
5.34: -0.036
6.34: -0.018
8.34: -0.007

C=NCCCl and acetamide, CC(N)=O, N···H:

1.62: -0.183
1.82: -0.386
2.02: -0.433
2.22: -0.409
2.42: -0.359
2.72: -0.278
3.02: -0.208
3.52: -0.128
4.02: -0.081
5.02: -0.036
6.02: -0.018
8.02: -0.007

O=C(S)CS and formamide, NC=O, S···O:

2.86: -0.178
3.06: -0.441
3.26: -0.499
3.46: -0.469
3.66: -0.407
3.96: -0.309
4.26: -0.228
4.76: -0.138
5.26: -0.087
6.26: -0.039
7.26: -0.020
9.26: -0.008

CCN(C)C and methyl formate, COC=O, N···C:

3.11: -0.091
3.31: -0.174
3.51: -0.193
3.71: -0.183
3.91: -0.161
4.21: -0.123
4.51: -0.091
5.01: -0.054
5.51: -0.032
6.51: -0.013
7.51: -0.006
9.51: -0.002